**Bond dissociation enthalpies of C1CCC2CC2C1, calculated (isolated molecules, 298.15 K, from a machine-learned potential, ±0.4 kcal/mol)**

bond	radicals formed	bond dissociation enthalpy (kcal/mol)
C-H	[CH]1C2CCCCC12 + hydrogen atom ([H])	107.9
C-H	C1CCC2C[C]2C1 + hydrogen atom ([H])	104.9
C-H	[CH]1CCC2CC2C1 + hydrogen atom ([H])	97.4
C-H	[CH]1CCCC2CC12 + hydrogen atom ([H])	94.4